**Calculated bond dissociation enthalpy by substituent (isolated molecules, 298.15 K, ±2 kJ/mol)**

| substituent | molecule | product | bond dissociation enthalpy (kJ/mol) |
| --- | --- | --- | --- |
| hydroxymethyl | OCc1ccc(C(F)(F)F)cc1 | OCc1c[c]c(C(F)(F)F)cc1 + [H] | 475.0 |
| dimethylamino | CN(C)c1ccc(C(F)(F)F)cc1 | CN(C)c1c[c]c(C(F)(F)F)cc1 + [H] | 475.4 |
| aminomethyl | NCc1ccc(C(F)(F)F)cc1 | NCc1c[c]c(C(F)(F)F)cc1 + [H] | 475.9 |
| tert-butyl | CC(C)(C)c1ccc(C(F)(F)F)cc1 | CC(C)(C)c1c[c]c(C(F)(F)F)cc1 + [H] | 476.1 |
| isopropyl | CC(C)c1ccc(C(F)(F)F)cc1 | CC(C)c1c[c]c(C(F)(F)F)cc1 + [H] | 476.3 |
| methoxy | COc1ccc(C(F)(F)F)cc1 | COc1c[c]c(C(F)(F)F)cc1 + [H] | 476.5 |
| methyl | Cc1ccc(C(F)(F)F)cc1 | Cc1c[c]c(C(F)(F)F)cc1 + [H] | 476.5 |
| ethyl | CCc1ccc(C(F)(F)F)cc1 | CCc1c[c]c(C(F)(F)F)cc1 + [H] | 476.5 |
| cyclopropyl | (4-(trifluoromethyl)phenyl)cyclopropane (FC(F)(F)c1ccc(C2CC2)cc1) | FC(F)(F)c1[c]cc(C2CC2)cc1 + [H] | 476.6 |
| benzyl | FC(F)(F)c1ccc(Cc2ccccc2)cc1 | FC(F)(F)c1[c]cc(Cc2ccccc2)cc1 + [H] | 476.7 |
| amino | Nc1ccc(C(F)(F)F)cc1 | Nc1c[c]c(C(F)(F)F)cc1 + [H] | 476.7 |
| methylthio | CSc1ccc(C(F)(F)F)cc1 | CSc1c[c]c(C(F)(F)F)cc1 + [H] | 476.8 |
| acetamido | CC(=O)Nc1ccc(C(F)(F)F)cc1 | CC(=O)Nc1c[c]c(C(F)(F)F)cc1 + [H] | 477.1 |
| phenyl | (4-(trifluoromethyl)phenyl)benzene (FC(F)(F)c1ccc(-c2ccccc2)cc1) | FC(F)(F)c1[c]cc(-c2ccccc2)cc1 + [H] | 477.1 |
| mercapto | FC(F)(F)c1ccc(S)cc1 | FC(F)(F)c1[c]cc(S)cc1 + [H] | 477.2 |
| H | trifluoromethylbenzene (FC(F)(F)c1ccccc1) | FC(F)(F)c1[c]cccc1 + [H] | 477.3 |
| vinyl | C=Cc1ccc(C(F)(F)F)cc1 | C=Cc1c[c]c(C(F)(F)F)cc1 + [H] | 477.7 |
| hydroxy | Oc1ccc(C(F)(F)F)cc1 | Oc1c[c]c(C(F)(F)F)cc1 + [H] | 477.7 |
| acetyl | CC(=O)c1ccc(C(F)(F)F)cc1 | CC(=O)c1c[c]c(C(F)(F)F)cc1 + [H] | 477.8 |
| propynyl | CC#Cc1ccc(C(F)(F)F)cc1 | CC#Cc1c[c]c(C(F)(F)F)cc1 + [H] | 477.8 |
| oxiranyl | (4-(trifluoromethyl)phenyl)oxirane (FC(F)(F)c1ccc(C2CO2)cc1) | FC(F)(F)c1[c]cc(C2CO2)cc1 + [H] | 477.8 |
| fluoromethyl | FCc1ccc(C(F)(F)F)cc1 | FCc1c[c]c(C(F)(F)F)cc1 + [H] | 477.9 |
| 2-furyl | 2-(4-(trifluoromethyl)phenyl)furan (FC(F)(F)c1ccc(-c2ccco2)cc1) | FC(F)(F)c1[c]cc(-c2ccco2)cc1 + [H] | 477.9 |
| 2-thienyl | 2-(4-(trifluoromethyl)phenyl)thiophene (FC(F)(F)c1ccc(-c2cccs2)cc1) | FC(F)(F)c1[c]cc(-c2cccs2)cc1 + [H] | 478.1 |
| carbamoyl | NC(=O)c1ccc(C(F)(F)F)cc1 | NC(=O)c1c[c]c(C(F)(F)F)cc1 + [H] | 478.2 |
| acetoxy | CC(=O)Oc1ccc(C(F)(F)F)cc1 | CC(=O)Oc1c[c]c(C(F)(F)F)cc1 + [H] | 478.2 |
| bromo | FC(F)(F)c1ccc(Br)cc1 | FC(F)(F)c1[c]cc(Br)cc1 + [H] | 478.4 |
| chloromethyl | FC(F)(F)c1ccc(CCl)cc1 | FC(F)(F)c1[c]cc(CCl)cc1 + [H] | 478.5 |
| ethynyl | (4-(trifluoromethyl)phenyl)acetylene (C#Cc1ccc(C(F)(F)F)cc1) | C#Cc1c[c]c(C(F)(F)F)cc1 + [H] | 478.7 |
| methoxycarbonyl | COC(=O)c1ccc(C(F)(F)F)cc1 | COC(=O)c1c[c]c(C(F)(F)F)cc1 + [H] | 478.7 |
| chloro | FC(F)(F)c1ccc(Cl)cc1 | FC(F)(F)c1[c]cc(Cl)cc1 + [H] | 478.8 |
| fluoro | Fc1ccc(C(F)(F)F)cc1 | Fc1c[c]c(C(F)(F)F)cc1 + [H] | 479.1 |
| formyl | O=Cc1ccc(C(F)(F)F)cc1 | O=Cc1c[c]c(C(F)(F)F)cc1 + [H] | 479.2 |
| carboxy | O=C(O)c1ccc(C(F)(F)F)cc1 | O=C(O)c1c[c]c(C(F)(F)F)cc1 + [H] | 479.2 |
| methylsulfonyl | CS(=O)(=O)c1ccc(C(F)(F)F)cc1 | CS(=O)(=O)c1c[c]c(C(F)(F)F)cc1 + [H] | 479.9 |
| trifluoromethyl | FC(F)(F)c1ccc(C(F)(F)F)cc1 | FC(F)(F)c1[c]cc(C(F)(F)F)cc1 + [H] | 480.5 |
| cyano | N#Cc1ccc(C(F)(F)F)cc1 | N#Cc1c[c]c(C(F)(F)F)cc1 + [H] | 480.8 |
| nitro | O=[N+]([O-])c1ccc(C(F)(F)F)cc1 | O=[N+]([O-])c1c[c]c(C(F)(F)F)cc1 + [H] | 481.2 |